Bonds broken and formed (computed, isolated molecules, 298.15 K, bond dissociation enthalpies in kJ/mol, ±2 kJ/mol):

CSCNCC=O + hydrogen peroxide (OO) -> formic acid (O=CO) + CSCNCO
Broken: C-C in CSCNCC=O 325, O-O in hydrogen peroxide (OO) 210
Formed: C-O in formic acid (O=CO) 457, C-O in CSCNCO 386
ΔH = 535 - 843 = -308 kJ/mol